**Computed reaction enthalpies from bond strengths (isolated molecules, 298.15 K, bond dissociation enthalpies in kJ/mol, ±2 kJ/mol)**

CC(=O)c1ccncc1N(C)C + C (methane) → CC (ethane) + CN(C)c1cnccc1C=O
Broken: C-C in CC(=O)c1ccncc1N(C)C 351.4, C-H in C (methane) 438.0
Formed: C-C in CC (ethane) 376.5, C-H in CN(C)c1cnccc1C=O 378.8
ΔH = 789.4 - 755.3 = 34.1 kJ/mol

CC(=O)c1ccncc1[N+](=O)[O-] + BrBr (bromine) → CC(=O)c1c(Br)cncc1[N+](=O)[O-] + Br (hydrogen bromide)
Broken: C-H in CC(=O)c1ccncc1[N+](=O)[O-] 476.6, Br-Br in BrBr (bromine) 192.5
Formed: C-Br in CC(=O)c1c(Br)cncc1[N+](=O)[O-] 338.8, H-Br in Br (hydrogen bromide) 364.7
ΔH = 669.1 - 703.5 = -34.4 kJ/mol